Bond dissociation enthalpies (calculated, isolated molecules, 298.15 K, machine-learned potential, ±2 kJ/mol)

**CSCC(=O)c1cccc(S(C)(=O)=O)c1**

| bond | radicals formed | bond dissociation enthalpy (kJ/mol) |
| --- | --- | --- |
| C-S | [CH3] (methyl radical) + CS(=O)(=O)c1cccc(C(=O)C[S])c1 | 316.1 |
| C-S | C[S] + [CH2]C(=O)c1cccc(S(C)(=O)=O)c1 | 283.2 |
| C-C | [CH2]SC + CS(=O)(=O)c1cccc([C]=O)c1 | 326.8 |
| C-C | CSC[C]=O + CS(=O)(=O)c1c[c]ccc1 | 413.6 |
| C-S | CSCC(=O)c1c[c]ccc1 + C[S](=O)=O | 347.1 |
| C-S | CSCC(=O)c1cccc([S](=O)=O)c1 + [CH3] (methyl radical) | 302.5 |
| C-H | [CH2]SCC(=O)c1cccc(S(C)(=O)=O)c1 + [H] (hydrogen atom) | 395.8 |
| C-H | CS[CH]C(=O)c1cccc(S(C)(=O)=O)c1 + [H] (hydrogen atom) | 351.1 |
| C-H | CSCC(=O)c1[c]ccc(S(C)(=O)=O)c1 + [H] (hydrogen atom) | 471.9 |
| C-H | CSCC(=O)c1c[c]cc(S(C)(=O)=O)c1 + [H] (hydrogen atom) | 473.8 |
| C-H | CSCC(=O)c1cc[c]c(S(C)(=O)=O)c1 + [H] (hydrogen atom) | 480.1 |
| C-H | [CH2]S(=O)(=O)c1cccc(C(=O)CSC)c1 + [H] (hydrogen atom) | 436.9 |
| C-H | CSCC(=O)c1[c]c(S(C)(=O)=O)ccc1 + [H] (hydrogen atom) | 471.8 |

**CSCC(=O)c1cccc(S)c1**

| bond | radicals formed | bond dissociation enthalpy (kJ/mol) |
| --- | --- | --- |
| C-S | [CH3] (methyl radical) + O=C(C[S])c1cccc(S)c1 | 315.3 |
| C-S | C[S] + [CH2]C(=O)c1cccc(S)c1 | 282.2 |
| C-C | [CH2]SC + O=[C]c1cccc(S)c1 | 321.2 |
| C-C | CSC[C]=O + Sc1c[c]ccc1 | 411.3 |
| C-S | CSCC(=O)c1c[c]ccc1 + [SH] (sulfanyl radical) | 367.0 |
| C-H | [CH2]SCC(=O)c1cccc(S)c1 + [H] (hydrogen atom) | 395.6 |
| C-H | CS[CH]C(=O)c1cccc(S)c1 + [H] (hydrogen atom) | 351.4 |
| C-H | CSCC(=O)c1[c]ccc(S)c1 + [H] (hydrogen atom) | 469.6 |
| C-H | CSCC(=O)c1c[c]cc(S)c1 + [H] (hydrogen atom) | 472.7 |
| C-H | CSCC(=O)c1cc[c]c(S)c1 + [H] (hydrogen atom) | 473.5 |
| S-H | CSCC(=O)c1cccc([S])c1 + [H] (hydrogen atom) | 338.3 |
| C-H | CSCC(=O)c1[c]c(S)ccc1 + [H] (hydrogen atom) | 467.7 |

**CSCC(=O)c1cccc(SC)c1**

| bond | radicals formed | bond dissociation enthalpy (kJ/mol) |
| --- | --- | --- |
| C-S | [CH3] (methyl radical) + CSc1cccc(C(=O)C[S])c1 | 314.7 |
| C-S | C[S] + [CH2]C(=O)c1cccc(SC)c1 | 282.2 |
| C-C | [CH2]SC + CSc1cccc([C]=O)c1 | 320.7 |
| C-C | CSC[C]=O + CSc1c[c]ccc1 | 412.7 |
| C-S | CSCC(=O)c1c[c]ccc1 + C[S] | 363.2 |
| C-S | CSCC(=O)c1cccc([S])c1 + [CH3] (methyl radical) | 285.4 |
| C-H | [CH2]SCC(=O)c1cccc(SC)c1 + [H] (hydrogen atom) | 395.2 |
| C-H | CS[CH]C(=O)c1cccc(SC)c1 + [H] (hydrogen atom) | 359.1 |
| C-H | CSCC(=O)c1[c]ccc(SC)c1 + [H] (hydrogen atom) | 469.5 |
| C-H | CSCC(=O)c1c[c]cc(SC)c1 + [H] (hydrogen atom) | 472.2 |
| C-H | CSCC(=O)c1cc[c]c(SC)c1 + [H] (hydrogen atom) | 472.4 |
| C-H | [CH2]Sc1cccc(C(=O)CSC)c1 + [H] (hydrogen atom) | 394.2 |
| C-H | CSCC(=O)c1[c]c(SC)ccc1 + [H] (hydrogen atom) | 464.1 |

**CSCC(=O)c1cccc([N+](=O)[O-])c1**

| bond | radicals formed | bond dissociation enthalpy (kJ/mol) |
| --- | --- | --- |
| C-S | [CH3] (methyl radical) + O=C(C[S])c1cccc([N+](=O)[O-])c1 | 315.8 |
| C-S | C[S] + [CH2]C(=O)c1cccc([N+](=O)[O-])c1 | 281.7 |
| C-C | [CH2]SC + O=[C]c1cccc([N+](=O)[O-])c1 | 325.5 |
| C-C | CSC[C]=O + O=[N+]([O-])c1c[c]ccc1 | 411.7 |
| C-H | [CH2]SCC(=O)c1cccc([N+](=O)[O-])c1 + [H] (hydrogen atom) | 396.0 |
| C-H | CS[CH]C(=O)c1cccc([N+](=O)[O-])c1 + [H] (hydrogen atom) | 348.1 |
| C-H | CSCC(=O)c1[c]ccc([N+](=O)[O-])c1 + [H] (hydrogen atom) | 471.2 |
| C-H | CSCC(=O)c1c[c]cc([N+](=O)[O-])c1 + [H] (hydrogen atom) | 475.1 |
| C-H | CSCC(=O)c1cc[c]c([N+](=O)[O-])c1 + [H] (hydrogen atom) | 484.2 |
| C-H | CSCC(=O)c1[c]c([N+](=O)[O-])ccc1 + [H] (hydrogen atom) | 477.9 |
| C-N | CSCC(=O)c1c[c]ccc1 + O=[N+][O-] | 304.7 |

**CSCC(=O)c1ccccc1**

| bond | radicals formed | bond dissociation enthalpy (kJ/mol) |
| --- | --- | --- |
| C-S | [CH3] (methyl radical) + O=C(C[S])c1ccccc1 | 315.1 |
| C-S | C[S] + [CH2]C(=O)c1ccccc1 | 282.6 |
| C-C | [CH2]SC + O=[C]c1ccccc1 | 319.8 |
| C-C | CSC[C]=O + [c]1ccccc1 (phenyl radical) | 411.3 |
| C-H | [CH2]SCC(=O)c1ccccc1 + [H] (hydrogen atom) | 395.4 |
| C-H | CS[CH]C(=O)c1ccccc1 + [H] (hydrogen atom) | 352.3 |
| C-H | CSCC(=O)c1[c]cccc1 + [H] (hydrogen atom) | 466.5 |
| C-H | CSCC(=O)c1c[c]ccc1 + [H] (hydrogen atom) | 471.6 |
| C-H | CSCC(=O)c1cc[c]cc1 + [H] (hydrogen atom) | 471.9 |

**CSc1cccc(C(=O)CC(=O)O)c1**

| bond | radicals formed | bond dissociation enthalpy (kJ/mol) |
| --- | --- | --- |
| C-S | [CH3] (methyl radical) + O=C(O)CC(=O)c1cccc([S])c1 | 290.0 |
| C-S | C[S] + O=C(O)CC(=O)c1c[c]ccc1 | 364.9 |
| C-C | CSc1c[c]ccc1 + O=[C]CC(=O)O | 417.2 |
| C-C | CSc1cccc([C]=O)c1 + [CH2]C(=O)O | 329.8 |
| C-C | [CH2]C(=O)c1cccc(SC)c1 + O=[C]O | 357.6 |
| C-O | CSc1cccc(C(=O)C[C]=O)c1 + [OH] (hydroxyl radical) | 461.9 |
| C-H | [CH2]Sc1cccc(C(=O)CC(=O)O)c1 + [H] (hydrogen atom) | 395.3 |
| C-H | CSc1[c]ccc(C(=O)CC(=O)O)c1 + [H] (hydrogen atom) | 475.3 |
| C-H | CSc1c[c]cc(C(=O)CC(=O)O)c1 + [H] (hydrogen atom) | 472.9 |
| C-H | CSc1cc[c]c(C(=O)CC(=O)O)c1 + [H] (hydrogen atom) | 471.9 |
| C-H | CSc1cccc(C(=O)[CH]C(=O)O)c1 + [H] (hydrogen atom) | 381.7 |
| O-H | CSc1cccc(C(=O)CC([O])=O)c1 + [H] (hydrogen atom) | 463.0 |
| C-H | CSc1[c]c(C(=O)CC(=O)O)ccc1 + [H] (hydrogen atom) | 466.8 |